Computed proton affinities (isolated molecules, 298.15 K, from a machine-learned potential, ±0.02 eV)

**C=CC(SC#N)C(C)(C)C**

ion formed	atom	proton affinity (eV)
C=CC(SC#[NH+])C(C)(C)C	N	8.621
C=CC([SH+]C#N)C(C)(C)C	S	7.641

**C=CC(SC#N)C(C)=O**

ion formed	atom	proton affinity (eV)
C=CC(SC#[NH+])C(C)=O	N	8.499
C=CC(SC#N)C(C)=[OH+]	O	8.218